Conformers, calculated (gas phase, atoms numbered as in the SMILES, hydrogens last, from a machine-learned potential, ±0.1 kcal/mol)

O=[N+]([O-])c1ccc(/C=C/[C@@H]2C[C@H]2[SiH3])cc1

conformer: shape | energy above the lowest (kcal/mol)
1: O1-N2-C4-C5 -178°; C6-C7-C8-C9 -9°; C8-C9-C10-C11 -148° | 0.00
2: O1-N2-C4-C5 -179°; C6-C7-C8-C9 -162°; C8-C9-C10-C11 -145° | 0.05
3: O1-N2-C4-C5 -179°; C6-C7-C8-C9 -16°; C8-C9-C10-C11 -18° | 1.60
4: O1-N2-C4-C5 1°; C6-C7-C8-C9 14°; C8-C9-C10-C11 -14° | 1.77

O=[N+]([O-])c1ccc(/C=C\[C@@H]2C[C@H]2[SiH3])cc1

1: O1-N2-C4-C5 179°; C6-C7-C8-C9 143°; C8-C9-C10-C11 -163° | 0.00
2: O1-N2-C4-C5 179°; C6-C7-C8-C9 -144°; C8-C9-C10-C11 111° | 1.65
3: O1-N2-C4-C5 -178°; C6-C7-C8-C9 34°; C8-C9-C10-C11 116° | 1.66
4: O1-N2-C4-C5 -179°; C6-C7-C8-C9 147°; C8-C9-C10-C11 -45° | 2.09